Calculated isomers (gas phase, 298.15 K)

C9H7NO2 (±2 kJ/mol)

{"isomer": "O=C(O)c1cccc2cc[nH]c12", "relative_enthalpy_kj_per_mol": 0.0}
{"isomer": "CC(=O)Oc1ccccc1C#N", "relative_enthalpy_kj_per_mol": 97.5}
{"isomer": "O=c1cc(-c2ccco2)cc[nH]1", "relative_enthalpy_kj_per_mol": 132.3}
{"isomer": "C#Cc1cc(OC(C)=O)ccn1", "relative_enthalpy_kj_per_mol": 261.3}
{"isomer": "C#Cc1ccncc1OC(C)=O", "relative_enthalpy_kj_per_mol": 262.7}
{"isomer": "C#Cc1cccnc1C(=O)OC", "relative_enthalpy_kj_per_mol": 281.2}

C11H13NOS (±3 kJ/mol)

{"isomer": "CC(=O)NC1=CCC[C@@H]1c1cccs1", "relative_enthalpy_kj_per_mol": 0.0}
{"isomer": "C=Cc1cccc(C(=O)NCSC)c1", "relative_enthalpy_kj_per_mol": 14.2}
{"isomer": "C=C[C@@H](NC(=O)c1ccccc1)SC", "relative_enthalpy_kj_per_mol": 24.5}
{"isomer": "COc1cc2nscc2cc1C(C)C", "relative_enthalpy_kj_per_mol": 41.5}
{"isomer": "CS[C@@](O)(C#N)CCc1ccccc1", "relative_enthalpy_kj_per_mol": 43.4}
{"isomer": "S=C(CC1CC1)OCc1ccncc1", "relative_enthalpy_kj_per_mol": 147.4}

C10H15F3 (±1 kJ/mol)

{"isomer": "FC(F)(F)[C@@H]1CC[C@H]2CCC[C@@H]2C1", "relative_enthalpy_kj_per_mol": 0.0}
{"isomer": "FC(F)(F)[C@@H]1CC[C@@H]2CCC[C@@H]2C1", "relative_enthalpy_kj_per_mol": 2.4}
{"isomer": "FC(F)(F)[C@@H]1CC[C@H]2CCC[C@H]2C1", "relative_enthalpy_kj_per_mol": 2.8}
{"isomer": "FC(F)(F)[C@@H]1CC[C@@H]2CCC[C@H]2C1", "relative_enthalpy_kj_per_mol": 9.6}

C14H24F4N2O3S (±4 kJ/mol)

{"isomer": "CNCS(=O)(=O)C(C)(C)[C@@H]1CC[C@H](C(F)(F)NC(=O)CC(F)F)C1", "relative_enthalpy_kj_per_mol": 0.0}
{"isomer": "CCN1[C@@H](OC)[C@@H]2SC[C@H](NC)[C@@H](C(F)F)[C@H]2O[C@@H]1C(F)(F)OC", "relative_enthalpy_kj_per_mol": 141.7}

C10H12N2O3 (±1 kJ/mol)

{"isomer": "CO/C=C(\\C)c1cccc([N+](=O)[O-])c1N", "relative_enthalpy_kj_per_mol": 0.0}
{"isomer": "CO/C=C(/C)c1cccc([N+](=O)[O-])c1N", "relative_enthalpy_kj_per_mol": 1.8}

C7H11NO3 (±2 kJ/mol)

{"isomer": "NC(=O)[C@@H]1CC[C@H](CO)C1=O", "relative_enthalpy_kj_per_mol": 0.0}
{"isomer": "CCCC(=O)/N=C/CC(=O)O", "relative_enthalpy_kj_per_mol": 35.9}
{"isomer": "CO[C@@H]1CCN(C=O)C(=O)C1", "relative_enthalpy_kj_per_mol": 52.5}
{"isomer": "C=C[C@@H](N)C(=O)OCC(C)=O", "relative_enthalpy_kj_per_mol": 116.1}
{"isomer": "CO/C(C[C@@H]1CO1)=N/CC=O", "relative_enthalpy_kj_per_mol": 277.6}
{"isomer": "C=CO[C@@H](/C=C/[N+](=O)[O-])CC", "relative_enthalpy_kj_per_mol": 459.9}

C5H9FO (±0.7 kJ/mol)

{"isomer": "CO/C=C(\\C)CF", "relative_enthalpy_kj_per_mol": 0.0}
{"isomer": "CO/C=C(/C)CF", "relative_enthalpy_kj_per_mol": 4.2}

C11H14O2S (±1 kJ/mol)

{"isomer": "C[S@@](=O)/C=C(\\O)CCc1ccccc1", "relative_enthalpy_kj_per_mol": 0.0}
{"isomer": "C[S@@](=O)/C=C(/O)CCc1ccccc1", "relative_enthalpy_kj_per_mol": 26.5}